Isomers, computed (isolated molecules, 298.15 K, ±1 kJ/mol):

C8H9ClO:

isomer             enthalpy above the lowest of these (kJ/mol)
OCc1cccc(CCl)c1    0.0
Clc1ccc(C2CCC2)o1  129.1

C6H6N2O6:

isomer                                        enthalpy above the lowest of these (kJ/mol)
COC(=O)[C@@H]1C(=O)NC(=O)[C@H]1[N+](=O)[O-]   0.0
COC(=O)[C@@H]1C(=O)NC(=O)[C@@H]1[N+](=O)[O-]  13.3

C8H12F3NOS:

isomer                                 enthalpy above the lowest of these (kJ/mol)
FC(F)(F)O[C@@H]1SCC[C@H]2NCC[C@H]12    0.0
FC(F)(F)O[C@@H]1SCC[C@@H]2NCC[C@@H]21  2.7
FC(F)(F)O[C@@H]1SCC[C@H]2NCC[C@@H]12   3.0
FC(F)(F)O[C@@H]1SCC[C@@H]2NCC[C@H]21   7.2